## Reaction enthalpies from bond strengths (computed, gas phase, 298.15 K, bond dissociation enthalpies in kJ/mol, from a machine-learned potential, ±3 kJ/mol)

CC(=O)OC1C=CCCC1C1CO1 + ClCl -> CC(=O)OC1(Cl)C=CCCC1C1CO1 + Cl; broken C-H in CC(=O)OC1C=CCCC1C1CO1 360.0, Cl-Cl in ClCl 242.0; formed C-Cl in CC(=O)OC1(Cl)C=CCCC1C1CO1 286.0, H-Cl in Cl 431.1; ΔH 602.0 - 717.1 = -115.1 kJ/mol